# Computed conformers (isolated molecules, atoms numbered as in the SMILES, hydrogens last, machine-learned potential, ±0.004 eV)

## C[Si](C)(C)[C@H]1NC(=O)[C@@H]1c1ccco1

| conformer | shape | energy above the lowest (eV) |
| --- | --- | --- |
| 1 | C1-Si2-C5-N6 67°; C7-C9-C10-C11 8° | 0.000 |
| 2 | C1-Si2-C5-N6 -54°; C7-C9-C10-C11 126° | 0.013 |

## CC(=O)C/C=C(/O)CC(=O)O

| conformer | shape | energy above the lowest (eV) |
| --- | --- | --- |
| 1 | C1-C2-C4-C5 -76°; C2-C4-C5-C6 -78°; C5-C6-O7-H18 -152°; C5-C6-C8-C9 138°; C6-C8-C9-O10 24°; hydrogen bond O7-H···O10 1.87 Å | 0.000 |
| 2 | C1-C2-C4-C5 -76°; C2-C4-C5-C6 -74°; C5-C6-O7-H18 156°; C5-C6-C8-C9 -136°; C6-C8-C9-O10 -36°; hydrogen bond O7-H···O10 1.88 Å | 0.003 |
| 3 | C1-C2-C4-C5 156°; C2-C4-C5-C6 70°; C5-C6-O7-H18 145°; C5-C6-C8-C9 -124°; C6-C8-C9-O10 -35°; hydrogen bond O7-H···O10 1.96 Å | 0.032 |
| 4 | C1-C2-C4-C5 -65°; C2-C4-C5-C6 -64°; C5-C6-O7-H18 -4°; C5-C6-C8-C9 97°; C6-C8-C9-O10 -12° | 0.052 |
| 5 | C1-C2-C4-C5 -57°; C2-C4-C5-C6 106°; C5-C6-O7-H18 151°; C5-C6-C8-C9 -125°; C6-C8-C9-O10 -45°; hydrogen bond O7-H···O10 1.96 Å | 0.058 |

## CC(=O)C/C=C(\O)CC(=O)O

| conformer | shape | energy above the lowest (eV) |
| --- | --- | --- |
| 1 | C1-C2-C4-C5 -95°; C2-C4-C5-C6 -66°; C5-C6-O7-H18 21°; C5-C6-C8-C9 -109°; C6-C8-C9-O10 24°; hydrogen bond O7-H···O3 1.83 Å | 0.000 |
| 2 | C1-C2-C4-C5 -103°; C2-C4-C5-C6 -66°; C5-C6-O7-H18 20°; C5-C6-C8-C9 115°; C6-C8-C9-O10 -140°; hydrogen bond O7-H···O3 1.77 Å | 0.021 |
| 3 | C1-C2-C4-C5 -99°; C2-C4-C5-C6 -68°; C5-C6-O7-H18 18°; C5-C6-C8-C9 108°; C6-C8-C9-O10 -24°; hydrogen bond O7-H···O3 1.84 Å | 0.023 |
| 4 | C1-C2-C4-C5 -82°; C2-C4-C5-C6 99°; C5-C6-O7-H18 155°; C5-C6-C8-C9 -132°; C6-C8-C9-O10 -39°; hydrogen bond O7-H···O10 1.90 Å | 0.024 |
| 5 | C1-C2-C4-C5 81°; C2-C4-C5-C6 -102°; C5-C6-O7-H18 156°; C5-C6-C8-C9 -133°; C6-C8-C9-O10 -36°; hydrogen bond O7-H···O10 1.90 Å | 0.034 |

## N#Cc1c(SC(=O)CCl)cccc1[C@H](O)[C@H]1CC[C@@H]2OCO[C@H]12

| conformer | shape | energy above the lowest (eV) |
| --- | --- | --- |
| 1 | C3-C4-S5-C6 -65°; C4-S5-C6-O7 -7°; S5-C6-C8-Cl9 156°; C12-C13-C14-O15 29°; C13-C14-O15-H30 -108°; hydrogen bond O15-H···O22 2.07 Å | 0.000 |
| 2 | C3-C4-S5-C6 67°; C4-S5-C6-O7 9°; S5-C6-C8-Cl9 -156°; C12-C13-C14-O15 25°; C13-C14-O15-H30 70° | 0.023 |
| 3 | C3-C4-S5-C6 68°; C4-S5-C6-O7 1°; S5-C6-C8-Cl9 81°; C12-C13-C14-O15 41°; C13-C14-O15-H30 66° | 0.026 |
| 4 | C3-C4-S5-C6 -65°; C4-S5-C6-O7 -9°; S5-C6-C8-Cl9 154°; C12-C13-C14-O15 23°; C13-C14-O15-H30 70° | 0.029 |
| 5 | C3-C4-S5-C6 -77°; C4-S5-C6-O7 176°; S5-C6-C8-Cl9 -73°; C12-C13-C14-O15 40°; C13-C14-O15-H30 178° | 0.076 |

## NC(=O)/C=N/OC(=O)CC(F)F

| conformer | shape | energy above the lowest (eV) |
| --- | --- | --- |
| 1 | H13-N1-C2-O3 0°; N1-C2-C4-N5 1°; C4-N5-O6-C7 178°; N5-O6-C7-O8 -3°; O6-C7-C9-C10 152° | 0.000 |
| 2 | H13-N1-C2-O3 2°; N1-C2-C4-N5 2°; C4-N5-O6-C7 -180°; N5-O6-C7-O8 1°; O6-C7-C9-C10 49° | 0.040 |
| 3 | H13-N1-C2-O3 179°; N1-C2-C4-N5 1°; C4-N5-O6-C7 180°; N5-O6-C7-O8 178°; O6-C7-C9-C10 -172° | 0.076 |

18
NC(=O)/C=N/OC(=O)CC(F)F conformer 1, 0.000 eV
N -1.9518 -0.3593 -3.2836
C -0.7521 -0.9701 -3.3464
O -0.3074 -1.5410 -4.3233
C 0.0631 -0.9166 -2.0911
N -0.4302 -0.3337 -1.0743
O 0.4731 -0.3984 -0.0002
C 0.0032 0.2565 1.1081
O -1.0218 0.8618 1.1673
C 0.9757 0.0555 2.2396
C 0.9303 1.2198 3.1948
F 1.6923 0.9324 4.2803
F 1.4720 2.3126 2.6003
H -2.5402 -0.3727 -4.0951
H -2.2518 0.0860 -2.4354
H 1.0402 -1.3851 -2.1098
H 0.6877 -0.8511 2.7721
H 1.9899 -0.0724 1.8693
H -0.0721 1.4759 3.5274

18
NC(=O)/C=N/OC(=O)CC(F)F conformer 2, 0.040 eV
N -2.2861 -0.2759 -2.9615
C -0.9572 -0.3717 -3.1633
O -0.4195 -0.4851 -4.2479
C -0.1138 -0.3288 -1.9265
N -0.6961 -0.2521 -0.7986
O 0.2551 -0.2303 0.2333
C -0.3289 -0.1546 1.4780
O -1.4997 -0.1225 1.6821
C 0.7582 -0.1553 2.5213
C 1.8662 0.8277 2.2327
F 2.7537 0.7991 3.2579
F 1.3561 2.0841 2.1728
H -2.8968 -0.3238 -3.7549
H -2.6552 -0.2117 -2.0301
H 0.9615 -0.3708 -2.0565
H 0.3077 0.0886 3.4792
H 1.1902 -1.1546 2.5744
H 2.4047 0.6380 1.3077

18
NC(=O)/C=N/OC(=O)CC(F)F conformer 3, 0.076 eV
N 0.6223 -0.4599 3.0620
C 1.4964 -1.3322 2.5175
O 2.2408 -2.0537 3.1506
C 1.5195 -1.3884 1.0226
N 0.7456 -0.6275 0.3578
O 0.9298 -0.8394 -1.0153
C 0.1249 -0.0626 -1.8129
O 0.2635 -0.1631 -2.9936
C -0.8468 0.8638 -1.1334
C -1.7749 1.4890 -2.1438
F -2.4730 2.4828 -1.5322
F -2.6754 0.5685 -2.5644
H 0.0429 0.1159 2.4815
H 0.5794 -0.3861 4.0611
H 2.2071 -2.0879 0.5621
H -0.2912 1.6449 -0.6153
H -1.4364 0.3358 -0.3879
H -1.2746 1.9001 -3.0162

## O=C(COC(F)(F)F)[C@H](O)[SiH3]

| conformer | shape | energy above the lowest (eV) |
| --- | --- | --- |
| 1 | O1-C2-C3-O4 -165°; C2-C3-O4-C5 -172°; C3-O4-C5-F6 -180°; O1-C2-C9-O10 10°; C2-C9-O10-H15 -8°; hydrogen bond O10-H···O1 2.03 Å | 0.000 |
| 2 | O1-C2-C3-O4 -163°; C2-C3-O4-C5 95°; C3-O4-C5-F6 65°; O1-C2-C9-O10 10°; C2-C9-O10-H15 -7°; hydrogen bond O10-H···O1 2.03 Å | 0.020 |
| 3 | O1-C2-C3-O4 -14°; C2-C3-O4-C5 -92°; C3-O4-C5-F6 172°; O1-C2-C9-O10 2°; C2-C9-O10-H15 1°; hydrogen bond O10-H···O1 2.01 Å | 0.100 |
| 4 | O1-C2-C3-O4 12°; C2-C3-O4-C5 -174°; C3-O4-C5-F6 -178°; O1-C2-C9-O10 12°; C2-C9-O10-H15 -8°; hydrogen bond O10-H···O1 2.02 Å | 0.107 |

18
O=C(COC(F)(F)F)[C@H](O)[SiH3] conformer 1, 0.000 eV
O -1.5110 1.6107 1.2340
C -0.7954 0.7332 0.7978
C -1.2970 -0.1281 -0.3384
O -0.4718 -1.2908 -0.4426
C -0.7082 -2.0535 -1.5224
F 0.1156 -3.0807 -1.4882
F -1.9623 -2.5107 -1.5517
F -0.5130 -1.3884 -2.6644
C 0.5845 0.5349 1.3315
O 0.7817 1.3160 2.4925
Si 1.9124 1.0987 0.0799
H -2.3301 -0.4043 -0.1379
H -1.2503 0.4533 -1.2607
H 0.7302 -0.5255 1.5529
H -0.0033 1.8781 2.5646
H 3.2245 0.8491 0.6936
H 1.7952 0.3693 -1.1974
H 1.6983 2.5388 -0.1431

18
O=C(COC(F)(F)F)[C@H](O)[SiH3] conformer 2, 0.020 eV
O 1.3626 0.7614 -1.7582
C 0.6479 0.3923 -0.8498
C 0.0901 1.4195 0.1165
O -0.4001 0.8414 1.3296
C 0.4834 0.8286 2.3413
F 0.8008 2.0574 2.7526
F 1.6316 0.2294 2.0016
F -0.0534 0.1720 3.3487
C 0.2433 -1.0406 -0.7298
O 0.9708 -1.8381 -1.6415
Si -1.6022 -1.2796 -1.1548
H 0.8504 2.1730 0.3097
H -0.7657 1.9028 -0.3510
H 0.4192 -1.3783 0.2946
H 1.4696 -1.2159 -2.1905
H -1.7793 -0.8433 -2.5506
H -1.9102 -2.7089 -1.0049
H -2.4588 -0.4732 -0.2633

18
O=C(COC(F)(F)F)[C@H](O)[SiH3] conformer 3, 0.100 eV
O 0.9209 1.4534 -0.7079
C 0.4420 0.5035 -0.1345
C -0.6317 -0.3678 -0.7647
O -1.1960 0.2386 -1.9154
C -2.2832 0.9897 -1.6773
F -2.5963 1.6302 -2.7822
F -3.3335 0.2444 -1.3075
F -2.0900 1.8774 -0.6975
C 0.9194 0.1238 1.2392
O 1.8900 1.0440 1.6910
Si 1.7308 -1.5946 1.3159
H -0.1732 -1.2952 -1.1056
H -1.3985 -0.6256 -0.0331
H 0.0428 0.1345 1.9005
H 1.9713 1.7004 0.9828
H 2.2320 -1.7971 2.6818
H 0.7284 -2.6301 0.9836
H 2.8247 -1.6295 0.3309

18
O=C(COC(F)(F)F)[C@H](O)[SiH3] conformer 4, 0.107 eV
O -0.2070 -1.9749 0.4223
C 0.0678 -0.9293 -0.1184
C -0.8844 0.2441 -0.1660
O -1.9517 -0.0074 0.7322
C -2.9358 0.9026 0.6932
F -3.8369 0.5760 1.5942
F -3.5301 0.9572 -0.5040
F -2.4973 2.1396 0.9567
C 1.3923 -0.7511 -0.8031
O 2.0459 -1.9977 -0.9363
Si 2.5848 0.3642 0.1787
H -0.3631 1.1645 0.1022
H -1.2553 0.3409 -1.1892
H 1.2188 -0.3105 -1.7919
H 1.5111 -2.6228 -0.4246
H 3.8591 0.3956 -0.5526
H 2.0337 1.7320 0.2885
H 2.7480 -0.2232 1.5183